# Conformers (calculated, isolated molecules, atoms numbered as in the SMILES, hydrogens last, ±0.4 kJ/mol)

## CN(/C=C/c1ccncc1)CCc1ccccc1

| conformer | shape | ΔE (kJ/mol) |
| --- | --- | --- |
| 1 | C1-N2-C3-C4 9°; C3-C4-C5-C6 -166°; C1-N2-C11-C12 72°; N2-C11-C12-C13 66°; C11-C12-C13-C14 79° | 0.0 |
| 2 | C1-N2-C3-C4 10°; C3-C4-C5-C6 19°; C1-N2-C11-C12 71°; N2-C11-C12-C13 64°; C11-C12-C13-C14 75° | 0.1 |
| 3 | C1-N2-C3-C4 1°; C3-C4-C5-C6 167°; C1-N2-C11-C12 90°; N2-C11-C12-C13 -56°; C11-C12-C13-C14 99° | 3.1 |
| 4 | C1-N2-C3-C4 4°; C3-C4-C5-C6 162°; C1-N2-C11-C12 68°; N2-C11-C12-C13 179°; C11-C12-C13-C14 88° | 5.4 |

## COC(=O)[C@@H]1CC[C@H](S(C)(=O)=O)C1

| conformer | shape | ΔE (kJ/mol) |
| --- | --- | --- |
| 1 | C1-O2-C3-O4 7°; O2-C3-C5-C6 171°; C7-C8-S9-C10 57° | 0.0 |
| 2 | C1-O2-C3-O4 -6°; O2-C3-C5-C6 -41°; C7-C8-S9-C10 -165° | 1.1 |
| 3 | C1-O2-C3-O4 -1°; O2-C3-C5-C6 -82°; C7-C8-S9-C10 -58° | 2.2 |
| 4 | C1-O2-C3-O4 -1°; O2-C3-C5-C6 -69°; C7-C8-S9-C10 -177° | 3.3 |

## C#Cn1nnnc1/C=C\n1cc(C(=O)OC)cn1

| conformer | shape | ΔE (kJ/mol) |
| --- | --- | --- |
| 1 | N6-C7-C8-C9 1°; C8-C9-N10-C11 0°; C11-C12-C13-O14 179°; C12-C13-O15-C16 180° | 0.0 |
| 2 | N6-C7-C8-C9 3°; C8-C9-N10-C11 -2°; C11-C12-C13-O14 0°; C12-C13-O15-C16 180° | 2.8 |
| 3 | N6-C7-C8-C9 135°; C8-C9-N10-C11 161°; C11-C12-C13-O14 0°; C12-C13-O15-C16 -180° | 8.8 |
| 4 | N6-C7-C8-C9 134°; C8-C9-N10-C11 163°; C11-C12-C13-O14 -179°; C12-C13-O15-C16 -180° | 10.2 |

## C=C(c1n[nH]nc1C=O)[C@@H](C)[C@H]1CC[C@H](F)C1

| conformer | shape | ΔE (kJ/mol) |
| --- | --- | --- |
| 1 | C1-C2-C3-N4 157°; N6-C7-C8-O9 -178°; C1-C2-C10-C11 -29°; C2-C10-C12-C13 -68° | 0.0 |
| 2 | C1-C2-C3-N4 103°; N6-C7-C8-O9 176°; C1-C2-C10-C11 117°; C2-C10-C12-C13 56° | 1.4 |
| 3 | C1-C2-C3-N4 -52°; N6-C7-C8-O9 174°; C1-C2-C10-C11 -37°; C2-C10-C12-C13 -68° | 2.2 |
| 4 | C1-C2-C3-N4 -122°; N6-C7-C8-O9 -174°; C1-C2-C10-C11 122°; C2-C10-C12-C13 -68° | 4.5 |

## O=C1[C@@H](Oc2ccccc2)CC[C@@H]1[SiH3]

| conformer | shape | ΔE (kJ/mol) |
| --- | --- | --- |
| 1 | C2-C3-O4-C5 -87°; C3-O4-C5-C6 15° | 0.0 |
| 2 | C2-C3-O4-C5 -88°; C3-O4-C5-C6 16° | 1.7 |
| 3 | C2-C3-O4-C5 -171°; C3-O4-C5-C6 -177° | 4.5 |
| 4 | C2-C3-O4-C5 -165°; C3-O4-C5-C6 2° | 4.9 |

## CC(=O)[C@@H]1C[C@@H](Br)C(=O)O1

| conformer | shape | ΔE (kJ/mol) |
| --- | --- | --- |
| 1 | C1-C2-C4-C5 141° | 0.0 |
| 2 | C1-C2-C4-C5 175° | 6.3 |
| 3 | C1-C2-C4-C5 -86° | 10.3 |